## Bonds broken and formed (computed, gas phase, 298.15 K, bond dissociation enthalpies in kcal/mol, machine-learned potential, ±0.5 kcal/mol)

Cc1nc(CO)no1 + ClCl → OCc1noc(CCl)n1 + Cl; broken C-H in Cc1nc(CO)no1 93.8, Cl-Cl in ClCl 57.8; formed C-Cl in OCc1noc(CCl)n1 70.5, H-Cl in Cl 103.0; ΔH 151.6 - 173.5 = -21.9 kcal/mol